**Computed proton affinities (isolated molecules, 298.15 K, ±0.5 kcal/mol)**

C#CCC(=O)C=CCNC(C)=O

| ion formed | atom | proton affinity (kcal/mol) |
| --- | --- | --- |
| C#CCC(=O)C=CCNC(C)=[OH+] | O | 216.8 |
| C#CCC(=[OH+])C=CCNC(C)=O | O | 210.3 |

CC(C)NNC(=NO)OC(=O)c1nsnc1N

| ion formed | atom | proton affinity (kcal/mol) |
| --- | --- | --- |
| CC(C)NNC(=[NH+]O)OC(=O)c1nsnc1N | N | 226.9 |
| CC(C)[NH2+]NC(=NO)OC(=O)c1nsnc1N | N | 221.9 |
| CC(C)NNC(=NO)OC(=O)c1ns[nH+]c1N | N | 209.3 |
| CC(C)NNC(=NO)OC(=O)c1[nH+]snc1N | N | 205.8 |
| CC(C)NNC(=NO)OC(=O)c1nsnc1[NH3+] | N | 203.1 |
| CC(C)NNC(=NO)OC(=[OH+])c1nsnc1N | O | 202.1 |

COC(=N)COC(F)(F)F

| ion formed | atom | proton affinity (kcal/mol) |
| --- | --- | --- |
| COC(=[NH2+])COC(F)(F)F | N | 215.8 |
| C[OH+]C(=N)COC(F)(F)F | O | 176.9 |

O=C(O)C1CCCCC1S

| ion formed | atom | proton affinity (kcal/mol) |
| --- | --- | --- |
| OC(=[OH+])C1CCCCC1S | O | 202.0 |
| O=C(O)C1CCCCC1[SH2+] | S | 198.1 |